Bond strengths of CNc1cccc(O)c1 (calculated, isolated molecules, 298.15 K, from a machine-learned potential, ±0.02 eV)

{"bond": "C-N", "radicals_formed": "methyl radical, [CH3] + [NH]c1cccc(O)c1", "bond_dissociation_enthalpy_ev": 3.121}
{"bond": "O-H", "radicals_formed": "CNc1cccc([O])c1 + hydrogen atom, [H]", "bond_dissociation_enthalpy_ev": 3.734}
{"bond": "N-H", "radicals_formed": "C[N]c1cccc(O)c1 + hydrogen atom, [H]", "bond_dissociation_enthalpy_ev": 3.838}
{"bond": "C-H", "radicals_formed": "[CH2]Nc1cccc(O)c1 + hydrogen atom, [H]", "bond_dissociation_enthalpy_ev": 3.958}
{"bond": "C-N", "radicals_formed": "C[NH] + Oc1c[c]ccc1", "bond_dissociation_enthalpy_ev": 4.368}
{"bond": "C-O", "radicals_formed": "CNc1c[c]ccc1 + hydroxyl radical, [OH]", "bond_dissociation_enthalpy_ev": 4.830}
{"bond": "C-H", "radicals_formed": "CNc1c[c]cc(O)c1 + hydrogen atom, [H]", "bond_dissociation_enthalpy_ev": 4.867}
{"bond": "C-H", "radicals_formed": "CNc1[c]ccc(O)c1 + hydrogen atom, [H]", "bond_dissociation_enthalpy_ev": 4.930}
{"bond": "C-H", "radicals_formed": "CNc1[c]c(O)ccc1 + hydrogen atom, [H]", "bond_dissociation_enthalpy_ev": 4.931}
{"bond": "C-H", "radicals_formed": "CNc1cc[c]c(O)c1 + hydrogen atom, [H]", "bond_dissociation_enthalpy_ev": 4.953}